# Reaction enthalpies from bond strengths (calculated, isolated molecules, 298.15 K, bond dissociation enthalpies in kcal/mol, machine-learned potential, ±0.5 kcal/mol)

CC(=O)OC1=CC1P(C)C + hydrogen, [H][H] → CP(C)C1C=C1 + acetic acid, CC(=O)O; broken C-O in CC(=O)OC1=CC1P(C)C 93.1, H-H in hydrogen, [H][H] 104.1; formed C-H in CP(C)C1C=C1 107.4, O-H in acetic acid, CC(=O)O 109.3; ΔH 197.2 - 216.7 = -19.5 kcal/mol